Calculated conformers of COCC(C)(C)COC(=O)n1cnnn1 (gas phase, atoms numbered as in the SMILES, hydrogens last, ±0.4 kJ/mol)

conformer: shape, ΔE (kJ/mol)
1: C1-O2-C3-C4 -175°; O2-C3-C4-C5 -174°; C3-C4-C7-O8 -65°; C4-C7-O8-C9 93°; C7-O8-C9-O10 14°, 0.00
2: C1-O2-C3-C4 -178°; O2-C3-C4-C5 -62°; C3-C4-C7-O8 59°; C4-C7-O8-C9 -175°; C7-O8-C9-O10 -2°, 0.52
3: C1-O2-C3-C4 173°; O2-C3-C4-C5 53°; C3-C4-C7-O8 62°; C4-C7-O8-C9 -91°; C7-O8-C9-O10 -16°, 0.92
4: C1-O2-C3-C4 -179°; O2-C3-C4-C5 62°; C3-C4-C7-O8 -178°; C4-C7-O8-C9 -179°; C7-O8-C9-O10 0°, 4.14